Electron affinities of radicals (calculated, isolated molecules, 298.15 K, from a machine-learned potential, ±1.9 kJ/mol):

radical	anion	electron affinity (kJ/mol)
N#C[CH]C=CN	N#C[CH-]C=CN	123.6
NC(=O)[CH]OCCO	NC(=O)[CH-]OCCO	163.4
N#CCC=C[NH]	N#CCC=C[NH-]	167.5
[O]CC1CCCC1Cl	[O-]CC1CCCC1Cl	216.4
[N-]=[N+]=CC(=O)[CH]B(O)O	[N-]=[N+]=CC(=O)[CH-]B(O)O	267.6
[NH]C(=O)COCCO	[NH-]C(=O)COCCO	333.7
[N-]=[N+]=CC(=O)CB([O])O	[N-]=[N+]=CC(=O)CB([O-])O	345.7
[O]C(=O)CC1C=N1	O=C([O-])CC1C=N1	350.3